Deprotonation enthalpies of CC(C)(C)C1CC(N)C(=O)O1, calculated (gas phase, 298.15 K, from a machine-learned potential, ±2 kJ/mol)

{"ion_formed": "CC(C)(C)C1C[C-](N)C(=O)O1", "atom": "C", "deprotonation_enthalpy_kj_per_mol": 1539}
{"ion_formed": "CC(C)(C)C1CC([NH-])C(=O)O1", "atom": "N", "deprotonation_enthalpy_kj_per_mol": 1588}